Relaxed molecules: calculated positions (Å); atoms in the order of the SMILES, hydrogens last

Positions:
C1 -0.007 -3.079 -2.453
C2 -1.103 -2.608 -2.285
C3 -2.425 -2.024 -2.066
C4 -2.433 -0.848 -1.129
C5 -1.356 -0.337 -0.522
C6 -1.433 0.804 0.375
C7 -0.427 1.400 1.039
C8 1.051 1.061 1.041
C9 1.653 1.195 -0.362
C10 1.292 -0.352 1.584
C11 1.763 2.055 1.962
H12 0.954 -3.502 -2.608
H13 -2.842 -1.722 -3.031
H14 -3.094 -2.797 -1.682
H15 -3.407 -0.402 -0.954
H16 -0.397 -0.798 -0.711
H17 -2.429 1.213 0.517
H18 -0.704 2.244 1.663
H19 1.210 0.494 -1.067
H20 2.727 1.006 -0.325
H21 1.497 2.202 -0.750
H22 2.364 -0.553 1.633
H23 0.833 -1.115 0.960
H24 0.882 -0.450 2.589
H25 1.624 3.077 1.609
H26 1.373 1.989 2.978
H27 2.833 1.847 1.994

SMILES: C#CC/C=C/C=C\C(C)(C)C

Positions:
C1 2.810 1.382 3.139
O2 2.574 1.597 1.762
C3 1.548 0.904 1.199
C4 1.335 1.135 -0.162
C5 0.311 0.485 -0.824
C6 -0.529 -0.417 -0.156
C7 -1.638 -1.134 -0.868
C8 -2.533 -0.268 -1.791
C9 -1.833 -0.947 -2.984
N10 -1.235 -1.937 -2.057
C11 -0.296 -0.639 1.195
C12 0.731 0.011 1.882
H13 1.938 1.657 3.736
H14 3.646 2.020 3.404
H15 3.069 0.340 3.336
H16 1.982 1.833 -0.675
H17 0.161 0.684 -1.877
H18 -2.186 -1.737 -0.143
H19 -3.589 -0.507 -1.711
H20 -2.394 0.806 -1.698
H21 -1.108 -0.301 -3.484
H22 -2.479 -1.394 -3.738
H23 -0.234 -2.048 -2.147
H24 -0.928 -1.335 1.732
H25 0.876 -0.190 2.932

SMILES: COc1ccc([C@H]2CCN2)cc1